# Conformers of CN1CCC[C@H](Cl)[C@H](C#N)C[C@@H]1F (calculated, isolated molecules, atoms numbered as in the SMILES, hydrogens last, machine-learned potential, ±0.1 kcal/mol)

| conformer | shape | ΔE (kcal/mol) |
| --- | --- | --- |
| 1 | differs in other angles | 0.00 |
| 2 | differs in other angles | 3.58 |
| 3 | differs in other angles | 4.88 |
| 4 | differs in other angles | 6.55 |